Reaction enthalpies from bond strengths (calculated, gas phase, 298.15 K, bond dissociation enthalpies in kJ/mol, ±2 kJ/mol):

CCNS(=O)(=O)CS(C)(=O)=O + C → CS(=O)(=O)CS(C)(=O)=O + CCN; broken S-N in CCNS(=O)(=O)CS(C)(=O)=O 336, C-H in C 438; formed S-C in CS(=O)(=O)CS(C)(=O)=O 316, N-H in CCN 416; ΔH 774 - 732 = 42 kJ/mol

CCS(=O)(=O)NCNC(C)=O + O → CCS(=O)(=O)NCO + CC(N)=O; broken C-N in CCS(=O)(=O)NCNC(C)=O 402, O-H in O 496; formed C-O in CCS(=O)(=O)NCO 401, N-H in CC(N)=O 467; ΔH 898 - 868 = 30 kJ/mol